**Tautomeric equilibria, calculated (isolated molecules, 298.15 K, ±0.5 kcal/mol)**

tautomer A	tautomer B	ΔH (A to B) (kcal/mol)	ΔG (A to B) (kcal/mol)
CC(=O)OCOC(O)=NCBr	CC(=O)OCOC(=O)NCBr	-19.4	-19.6
C=C(O)OCOC(=O)NCBr	CC(=O)OCOC(=O)NCBr	-26.8	-27.7
C=C(O)OCOC(O)=NCBr	CC(=O)OCOC(=O)NCBr	-45.0	-46.1
C=C(O)OCOC(O)=NCC#N	CC(=O)OCOC(=O)NCC#N	-41.3	-43.0
C=C(O)OCOC(=O)NCC#N	CC(=O)OCOC(=O)NCC#N	-24.9	-26.3
CC(=O)OCOC(O)=NCC#N	CC(=O)OCOC(=O)NCC#N	-17.6	-17.8
C=C(O)OCOC(O)=NCC(C)(C)C	CC(=O)OCOC(=O)NCC(C)(C)C	-41.8	-43.5
CC(=O)OCOC(O)=NCC(C)(C)C	CC(=O)OCOC(=O)NCC(C)(C)C	-19.6	-20.1
C=C(O)OCOC(=O)NCC(C)(C)C	CC(=O)OCOC(=O)NCC(C)(C)C	-23.9	-25.4
C=C(O)OCOC(=O)NCC(F)(F)F	CC(=O)OCOC(=O)NCC(F)(F)F	-24.6	-26.0
CC(=O)OCOC(O)=NCC(F)(F)F	CC(=O)OCOC(=O)NCC(F)(F)F	-18.3	-18.4
C=C(O)OCOC(O)=NCC(F)(F)F	CC(=O)OCOC(=O)NCC(F)(F)F	-42.0	-43.6
C=C(O)OCOC(O)=NCCN	CC(=O)OCOC(=O)NCCN	-37.7	-40.5
C=C(O)OCOC(=O)NCCN	CC(=O)OCOC(=O)NCCN	-25.1	-26.3
CC(=O)OCOC(O)=NCCN	CC(=O)OCOC(=O)NCCN	-20.0	-21.3
C=C(O)OCOC(=O)NCCl	CC(=O)OCOC(=O)NCCl	-24.8	-26.1
CC(=O)OCOC(O)=NCCl	CC(=O)OCOC(=O)NCCl	-19.7	-20.0
C=C(O)OCOC(O)=NCCl	CC(=O)OCOC(=O)NCCl	-43.4	-45.2
C=C(O)OCOC(O)=NCN	CC(=O)OCOC(=O)NCN	-39.5	-42.1
C=C(O)OCOC(=O)NCN	CC(=O)OCOC(=O)NCN	-24.1	-25.5
CC(=O)OCOC(O)=NCN	CC(=O)OCOC(=O)NCN	-18.3	-19.2
CC(=O)OCOC(O)=NCN(C)C	CC(=O)OCOC(=O)NCN(C)C	-16.2	-16.9
C=C(O)OCOC(O)=NCN(C)C	CC(=O)OCOC(=O)NCN(C)C	-42.5	-44.2
C=C(O)OCOC(=O)NCN(C)C	CC(=O)OCOC(=O)NCN(C)C	-24.5	-25.8
CC(=O)OCOC(O)=NCO	CC(=O)OCOC(=O)NCO	-21.7	-21.8
C=C(O)OCOC(=O)NCO	CC(=O)OCOC(=O)NCO	-24.5	-25.8
C=C(O)OCOC(O)=NCO	CC(=O)OCOC(=O)NCO	-45.9	-46.9
C=C(O)OCOC(O)=NCS	CC(=O)OCOC(=O)NCS	-46.5	-47.3
CC(=O)OCOC(O)=NCS	CC(=O)OCOC(=O)NCS	-20.3	-20.6
C=C(O)OCOC(=O)NCS	CC(=O)OCOC(=O)NCS	-24.6	-25.9
CC(C)(C)CN=C(O)OCBr	CC(C)(C)CNC(=O)OCBr	-19.3	-19.5
CC(C)(C)CN=C(O)OCC#N	CC(C)(C)CNC(=O)OCC#N	-19.1	-19.4